**Computed electron affinities of radicals (gas phase, 298.15 K, ±1.8 kJ/mol)**

radical: anion | electron affinity (kJ/mol)
N#C[CH][SiH2]Cc1cccs1: N#C[CH-][SiH2]Cc1cccs1 | 233
N#C[CH][SiH2]CF: N#C[CH-][SiH2]CF | 241
N#C[CH][SiH2]C(=O)O: N#C[CH-][SiH2]C(=O)O | 272
N#C[SiH2][CH]C(=O)O: N#C[SiH2][CH-]C(=O)O | 291
N#CC[SiH2]C([O])=O: N#CC[SiH2]C(=O)[O-] | 337